Calculated bonds broken and formed (isolated molecules, 298.15 K, bond dissociation enthalpies in kcal/mol, ±0.5 kcal/mol)

C#CCSCC(=O)O + Br (hydrogen bromide) -> C#CCBr + O=C(O)CS: ΔH 6.1 kcal/mol
  broken: C-S in C#CCSCC(=O)O 63.2, Br-H in Br (hydrogen bromide) 87.2
  formed: C-Br in C#CCBr 56.5, S-H in O=C(O)CS 87.8

C#CCSCC(=O)OC + S (hydrogen sulfide) -> COC(=O)S + C#CCSC: ΔH 2.9 kcal/mol
  broken: C-C in C#CCSCC(=O)OC 85.9, S-H in S (hydrogen sulfide) 90.9
  formed: C-S in COC(=O)S 79.3, C-H in C#CCSC 94.6

C#CCSCC(C)(C)C + F (hydrogen fluoride) -> C#CCF (fluoromethylacetylene) + CC(C)(C)CS: ΔH 12.9 kcal/mol
  broken: C-S in C#CCSCC(C)(C)C 60.6, F-H in F (hydrogen fluoride) 136.3
  formed: C-F in C#CCF (fluoromethylacetylene) 97.5, S-H in CC(C)(C)CS 86.5

C#CCSCC(C)=O + ClCl (chlorine) -> C#CC(Cl)SCC(C)=O + Cl (hydrogen chloride): ΔH -24.3 kcal/mol
  broken: C-H in C#CCSCC(C)=O 84.5, Cl-Cl in ClCl (chlorine) 57.8
  formed: C-Cl in C#CC(Cl)SCC(C)=O 63.6, H-Cl in Cl (hydrogen chloride) 103.0

C#CCSCN + N (ammonia) -> C#CCN (aminomethylacetylene) + NCS: ΔH 7.8 kcal/mol
  broken: C-S in C#CCSCN 61.6, N-H in N (ammonia) 107.2
  formed: C-N in C#CCN (aminomethylacetylene) 73.8, S-H in NCS 87.2